Calculated isomers (isolated molecules, 298.15 K, ±0.01 eV)

C14H24F2OS2

isomer	enthalpy above the lowest of these (eV)
CO[C@H]1S[C@H]1[C@H](C)CC[C@@H]1CC[C@H](C(F)F)CCS1	0.000
CO[C@H]1S[C@H]1[C@@H](C)CC[C@H]1CC[C@H](C(F)F)CCS1	0.069
CO[C@H]1S[C@@H]1[C@H](C)CC[C@H]1CC[C@H](C(F)F)CCS1	0.071
CO[C@H]1S[C@H]1[C@@H](C)CC[C@@H]1CC[C@H](C(F)F)CCS1	0.143

C12H16O2

isomer	enthalpy above the lowest of these (eV)
C=C[C@H](CO)C[C@H](C=C)c1ccco1	0.000
C=C[C@H](CO)C[C@@H](C=C)c1ccco1	0.008

C8H16FN3S

isomer	enthalpy above the lowest of these (eV)
CN[C@H]1C[C@H](F)N[C@@H]2SCNC[C@H]12	0.000
CN[C@H]1C[C@H](F)N[C@H]2SCNC[C@H]21	0.073
CN[C@H]1C[C@@H](F)N[C@H]2SCNC[C@H]21	0.084
CN[C@H]1C[C@@H](F)N[C@H]2SCNC[C@@H]21	0.099